Distorted molecules, calculated positions (Å) and forces (eV/Å, ±0.009). Atoms in the order of the SMILES, hydrogens last

# COc1ccc(C(C)(O)O)cc1

Energy above the relaxed shape: 8.189 eV

{"atoms": ["C", "O", "C", "C", "C", "C", "C", "C", "O", "O", "C", "C", "H", "H", "H", "H", "H", "H", "H", "H", "H", "H", "H", "H"],
 "positions": [[-1.741, -3.325, -1.761], [-1.743, -2.051, -1.97], [-1.077, -1.357, -1.269], [-0.939, 0.22, -1.497], [-0.295, 1.103, -0.791], [0.145, 0.696, 0.501], [0.898, 1.694, 1.164], [2.186, 2.214, 0.65], [1.215, 1.086, 2.596], [0.28, 2.857, 1.335], [0.18, -0.649, 0.627], [-0.495, -1.811, -0.058], [-2.43, -3.876, -2.464], [-2.202, -3.426, -0.877], [-0.735, -3.821, -1.539], [-1.352, 0.476, -2.505], [-0.22, 2.097, -1.154], [2.773, 2.876, 1.311], [2.928, 1.111, 0.519], [2.156, 2.569, -0.421], [1.471, 1.731, 2.954], [-0.693, 2.713, 1.782], [0.719, -0.981, 1.737], [-0.512, -2.546, 0.384]],
 "forces": [[0.305, -6.191, -0.928], [-4.232, 0.712, -8.438], [5.807, 7.935, 8.29], [-2.691, -5.513, -4.792], [-0.12, 0.587, 1.86], [0.089, -1.346, -3.786], [2.687, -0.464, 4.998], [4.487, -4.524, -2.666], [-6.401, -13.502, -10.418], [-6.062, 1.974, 2.395], [0.9, -4.053, 5.547], [1.517, 18.103, -8.022], [1.369, 0.662, 0.236], [-1.898, -1.103, 3.676], [-0.886, 0.772, -1.167], [0.354, -0.083, 0.957], [0.046, 0.806, -0.077], [-0.793, -0.255, -0.279], [-1.906, 3.315, 0.414], [-0.232, -0.045, 1.32], [5.994, 14.617, 8.58], [3.458, 0.348, -1.669], [-1.529, 0.792, -3.306], [-0.264, -13.546, 7.276]]}

# CC(=O)Nc1cc(C(C)=O)on1

Energy above the relaxed shape: 0.286 eV

{"atoms": ["C", "C", "O", "N", "C", "C", "C", "C", "C", "O", "O", "N", "H", "H", "H", "H", "H", "H", "H", "H"],
 "positions": [[-2.072, -0.053, -3.597], [-1.698, 0.075, -2.154], [-2.508, 0.341, -1.277], [-0.368, -0.169, -1.923], [0.274, -0.11, -0.667], [-0.36, 0.133, 0.61], [0.729, 0.07, 1.48], [0.834, 0.206, 2.902], [2.189, 0.012, 3.534], [-0.159, 0.525, 3.551], [1.824, -0.311, 0.772], [1.512, -0.445, -0.567], [-2.694, -0.965, -3.7], [-1.229, -0.089, -4.286], [-2.713, 0.814, -3.876], [0.261, -0.402, -2.656], [-1.333, 0.414, 0.855], [2.122, 0.192, 4.617], [2.922, 0.692, 3.097], [2.517, -0.981, 3.323]],
 "forces": [[-1.136, 0.237, -0.554], [-0.379, 0.121, 0.381], [0.761, -0.169, -0.568], [0.748, 0.253, 1.656], [-3.093, -0.266, 0.191], [3.009, 0.263, 0.292], [-1.382, -0.844, -3.109], [-0.334, 0.882, 2.027], [-0.365, 0.683, 0.403], [0.674, -0.362, -0.523], [0.438, 0.053, 0.442], [1.137, 0.175, 0.228], [0.397, 0.503, -0.051], [-0.018, -0.115, 0.136], [0.439, -0.659, 0.26], [0.076, -0.093, -0.712], [-1.2, 0.256, 0.06], [-0.047, -0.151, -0.483], [-0.094, -0.017, -0.05], [0.369, -0.747, -0.024]]}

# C#C[C@@H]1CC[C@@H](C=O)CC1

Energy above the relaxed shape: 9.814 eV

{"atoms": ["C", "C", "C", "C", "C", "C", "C", "O", "C", "C", "H", "H", "H", "H", "H", "H", "H", "H", "H", "H", "H", "H"],
 "positions": [[-0.107, 3.957, 0.646], [-0.298, 2.768, 0.125], [-0.568, 1.099, 0.022], [-0.65, 0.399, 1.063], [-0.815, -1.03, 1.066], [0.506, -1.419, 0.096], [0.361, -3.099, -0.276], [-0.46, -3.653, 0.194], [0.558, -0.55, -0.933], [0.781, 0.809, -0.946], [-0.014, 4.899, 0.494], [-1.165, 1.117, -0.746], [-1.499, 0.799, 1.803], [0.027, 0.674, 1.704], [-1.042, -1.592, 1.813], [-1.656, -1.316, 0.244], [1.381, -1.369, 0.645], [1.091, -3.503, -0.687], [-0.241, -0.82, -1.672], [1.47, -0.98, -1.764], [0.785, 1.487, -1.778], [1.763, 1.071, -0.387]],
 "forces": [[-1.557, -11.234, -2.454], [-0.29, 2.325, 3.829], [6.919, 12.383, -9.614], [-6.974, -4.021, 12.049], [1.452, -0.131, -10.898], [-3.144, -5.692, 5.212], [2.47, 12.385, 0.534], [-9.53, -6.583, 4.815], [2.542, -3.845, -12.085], [0.627, 4.109, 5.282], [0.705, 5.782, -0.458], [-4.345, -0.541, -3.456], [0.619, -0.372, -1.632], [4.723, 1.035, 3.424], [-0.66, -2.9, 5.179], [1.4, 0.684, 1.868], [1.881, -0.03, 1.695], [7.076, -3.478, -4.592], [-0.207, 0.554, 0.592], [-1.645, 0.382, 1.976], [-0.467, -0.554, -0.832], [-1.593, -0.258, -0.432]]}

# CN(C)c1nccc(-c2ccc(N)cc2)n1

Energy above the relaxed shape: 0.677 eV

{"atoms": ["C", "N", "C", "C", "N", "C", "C", "C", "C", "C", "C", "C", "N", "C", "C", "N", "H", "H", "H", "H", "H", "H", "H", "H", "H", "H", "H", "H", "H", "H"],
 "positions": [[-0.265, 1.23, 3.24], [-1.552, 1.308, 2.582], [-2.53, 2.191, 3.182], [-1.644, 1.002, 1.256], [-2.798, 1.304, 0.633], [-2.865, 0.941, -0.644], [-1.839, 0.298, -1.315], [-0.679, 0.039, -0.583], [0.499, -0.624, -1.176], [0.404, -1.385, -2.342], [1.506, -2.075, -2.996], [2.768, -1.873, -2.281], [3.902, -2.437, -2.861], [2.869, -1.113, -1.112], [1.75, -0.507, -0.568], [-0.579, 0.403, 0.699], [-0.432, 1.217, 4.315], [0.372, 2.086, 2.993], [0.25, 0.325, 2.942], [-2.547, 2.008, 4.256], [-2.286, 3.244, 3.012], [-3.509, 1.993, 2.764], [-3.787, 1.187, -1.157], [-1.93, 0.051, -2.36], [-0.554, -1.522, -2.825], [1.421, -2.594, -3.79], [3.72, -3.227, -3.455], [4.655, -2.62, -2.219], [3.835, -0.995, -0.636], [1.832, 0.075, 0.339]],
 "forces": [[-0.001, 0.044, -0.013], [-0.025, 0.012, -0.011], [0.017, -0.021, 0.044], [0.003, -0.014, 0.016], [-0.003, -0.004, -0.016], [0.021, -0.002, 0.025], [-0.02, 0.012, -0.008], [-0.023, -0.026, -0.026], [0.277, -0.218, -0.215], [1.002, -1.455, -1.814], [0.794, 6.139, 9.306], [-1.324, -0.987, -1.918], [0.272, 0.032, 0.218], [-0.336, -0.062, -0.218], [0.037, -0.001, -0.002], [0.02, -0.014, -0.045], [0.001, 0.0, 0.008], [-0.006, -0.015, 0.01], [0.012, -0.026, -0.004], [-0.004, 0.007, -0.028], [0.003, 0.012, -0.006], [-0.006, 0.001, -0.003], [-0.009, 0.005, -0.004], [0.005, -0.006, 0.001], [-0.182, 0.12, 0.116], [-0.594, -3.502, -5.362], [0.018, 0.014, 0.017], [0.054, -0.006, -0.028], [-0.006, -0.045, -0.059], [0.003, 0.006, 0.017]]}

# CC(=O)NCC#N

Energy above the relaxed shape: 0.586 eV

{"atoms": ["C", "C", "O", "N", "C", "C", "N", "H", "H", "H", "H", "H", "H"],
 "positions": [[-0.816, -0.423, -1.923], [-0.093, -0.702, -0.725], [0.79, -1.596, -0.57], [-0.36, 0.098, 0.366], [0.331, 0.09, 1.618], [1.3, 1.226, 1.693], [1.925, 2.152, 1.855], [-0.134, 0.222, -2.624], [-0.988, -1.345, -2.412], [-1.711, 0.111, -1.751], [-1.01, 0.857, 0.261], [-0.261, 0.017, 2.48], [0.935, -0.887, 1.56]],
 "forces": [[1.368, 1.555, -2.722], [3.867, -2.087, 3.918], [-2.173, 1.819, -1.014], [-1.391, 0.855, -0.284], [3.315, -1.899, -1.942], [-2.707, -3.143, 0.134], [2.02, 2.704, 0.282], [-1.221, -1.157, 1.256], [-0.318, -0.775, -0.655], [-0.963, 0.507, 0.095], [-0.105, -0.045, -0.29], [-1.071, 0.29, 0.963], [-0.622, 1.376, 0.261]]}

# C/C=C(\C)[N+](=O)[O-]

Energy above the relaxed shape: 1.257 eV

{"atoms": ["C", "C", "C", "C", "N", "O", "O", "H", "H", "H", "H", "H", "H", "H"],
 "positions": [[-0.867, 1.081, 1.423], [-0.896, 0.436, 0.08], [-0.028, -0.188, -0.405], [1.434, -0.609, 0.07], [-0.167, -0.814, -1.825], [-1.24, -0.598, -2.365], [0.743, -1.461, -2.329], [-1.013, 2.157, 1.318], [-1.692, 0.709, 2.031], [0.06, 0.912, 1.96], [-1.794, 0.552, -0.509], [2.219, -0.221, -0.575], [1.551, -0.184, 1.063], [1.568, -1.687, 0.13]],
 "forces": [[-0.261, 0.25, 0.225], [-9.738, 6.891, 5.205], [13.569, -9.123, -6.299], [-1.75, 0.939, 0.323], [-1.035, 0.612, 0.302], [-0.041, -0.135, -0.31], [-0.221, 0.424, 0.683], [0.011, -0.047, 0.013], [0.036, 0.008, -0.011], [0.007, -0.027, -0.035], [-0.228, 0.111, 0.021], [-0.287, 0.111, -0.109], [0.251, -0.075, 0.076], [-0.312, 0.059, -0.084]]}